Proton affinities (calculated, isolated molecules, 298.15 K, from a machine-learned potential, ±0.5 kcal/mol):

**CN(C)C1(Cl)CCCN1**

ion formed: atom | proton affinity (kcal/mol)
C[NH+](C)C1(Cl)CCCN1: N | 226.0
CN(C)C1(Cl)CCC[NH2+]1: N | 223.0

**CC(=O)NC=CC(C=O)C(F)F**

CC(=[OH+])NC=CC(C=O)C(F)F: O | 210.3

**CN(C)C1CCCCC1S**

C[NH+](C)C1CCCCC1S: N | 235.8

**CC(C)c1nccc(C#N)n1**

CC(C)c1nc(C#N)cc[nH+]1: N | 209.4
CC(C)c1nccc(C#N)[nH+]1: N | 207.5
CC(C)c1nccc(C#[NH+])n1: N | 186.2

**C#CCC(N)C=O**

C#CCC([NH3+])C=O: N | 216.6

**OB(O)C=C(c1ccccc1)C1CC1**

OB([OH2+])C=C(c1ccccc1)C1CC1: O | 197.7

**CC#CC1CCO1**

CC#CC1CC[OH+]1: O | 201.5

**CC(=O)c1cccc(C=CCN)c1**

CC(=O)c1cccc(C=CC[NH3+])c1: N | 220.5

**O=C=CCC(F)(F)F**

[OH+]=C=CCC(F)(F)F: O | 156.0

**C=CCC(=O)C=CC(C)=O**

C=CCC(=O)C=CC(C)=[OH+]: O | 211.8
C=CCC(=[OH+])C=CC(C)=O: O | 201.6

**CS(=O)(=O)c1cccnc1Br**

CS(=O)(=O)c1ccc[nH+]c1Br: N | 210.3
CS(=O)(=[OH+])c1cccnc1Br: O | 193.3

**COC(=O)c1ccc(OC)[nH]1**

COC(=[OH+])c1ccc(OC)[nH]1: O | 213.1
COC(=O)c1ccc([OH+]C)[nH]1: O | 178.5